Computed conformers (gas phase, atoms numbered as in the SMILES, hydrogens last, ±0.4 kJ/mol)

O=C(Oc1cccnc1)[C@@H]1CCC[C@@H]1O:

conformer  shape                                                                                                          energy above the lowest (kJ/mol)
1          O1-C2-O3-C4 -3°; C2-O3-C4-C5 90°; O1-C2-C10-C11 110°; C13-C14-O15-H28 -168°; hydrogen bond O15-H···O1 2.03 Å   0.0
2          O1-C2-O3-C4 -3°; C2-O3-C4-C5 114°; O1-C2-C10-C11 108°; C13-C14-O15-H28 -168°; hydrogen bond O15-H···O1 2.04 Å  0.0
3          O1-C2-O3-C4 -2°; C2-O3-C4-C5 65°; O1-C2-C10-C11 94°; C13-C14-O15-H28 -64°; hydrogen bond O15-H···O1 2.05 Å     5.2
4          O1-C2-O3-C4 -1°; C2-O3-C4-C5 77°; O1-C2-C10-C11 106°; C13-C14-O15-H28 -60°; hydrogen bond O15-H···O1 2.10 Å    5.9
5          O1-C2-O3-C4 -1°; C2-O3-C4-C5 -75°; O1-C2-C10-C11 97°; C13-C14-O15-H28 -59°; hydrogen bond O15-H···O1 2.15 Å    6.6

OB(O)c1nnncc1Nc1cnc2ccccc2c1:

conformer  shape                                                                                                                                                            energy above the lowest (kJ/mol)
1          H21-O1-B2-O3 0°; O1-B2-O3-H22 -179°; O1-B2-C4-N5 178°; C8-C9-N10-C11 11°; C9-N10-C11-C12 -147°; hydrogen bond O3-H···N5 2.22 Å; hydrogen bond N10-H···O1 2.01 Å  0.0
2          H21-O1-B2-O3 -179°; O1-B2-O3-H22 0°; O1-B2-C4-N5 -1°; C8-C9-N10-C11 6°; C9-N10-C11-C12 50°; hydrogen bond O1-H···N5 2.22 Å; hydrogen bond N10-H···O3 2.03 Å      1.7
3          H21-O1-B2-O3 -1°; O1-B2-O3-H22 -175°; O1-B2-C4-N5 168°; C8-C9-N10-C11 145°; C9-N10-C11-C12 -28°; hydrogen bond O3-H···N5 2.14 Å                                  29.5

CC(C)(C)[C@@H]1O[C@@H](F)[C@@H](CN)[C@H]1CO:

conformer  shape                                                                                                                                     energy above the lowest (kJ/mol)
1          C1-C2-C5-O6 -59°; C7-C9-C10-N11 -177°; C9-C10-N11-H29 59°; C9-C12-C13-O14 -80°; C12-C13-O14-H34 43°; hydrogen bond O14-H···N11 1.90 Å     0.0
2          C1-C2-C5-O6 59°; C7-C9-C10-N11 61°; C9-C10-N11-H29 -72°; C9-C12-C13-O14 67°; C12-C13-O14-H34 -74°; hydrogen bond O14-H···N11 1.89 Å       7.0
3          C1-C2-C5-O6 63°; C7-C9-C10-N11 -59°; C9-C10-N11-H29 -167°; C9-C12-C13-O14 70°; C12-C13-O14-H34 -41°                                       11.7
4          C1-C2-C5-O6 63°; C7-C9-C10-N11 -173°; C9-C10-N11-H29 67°; C9-C12-C13-O14 71°; C12-C13-O14-H34 -44°                                        12.5
5          C1-C2-C5-O6 -175°; C7-C9-C10-N11 -170°; C9-C10-N11-H29 -63°; C9-C12-C13-O14 -77°; C12-C13-O14-H34 174°; hydrogen bond N11-H···O14 2.20 Å  13.3

CC(C)(C)[C@@H]1O[C@@H](F)[C@H](CN)[C@@H]1CO:

conformer  shape                                                                                                                                  energy above the lowest (kJ/mol)
1          C1-C2-C5-O6 49°; C7-C9-C10-N11 57°; C9-C10-N11-H29 -178°; C9-C12-C13-O14 -53°; C12-C13-O14-H34 -43°; hydrogen bond O14-H···O6 2.16 Å   0.0
2          C1-C2-C5-O6 -60°; C7-C9-C10-N11 174°; C9-C10-N11-H29 -58°; C9-C12-C13-O14 -64°; C12-C13-O14-H34 71°; hydrogen bond O14-H···N11 1.86 Å  0.7
3          C1-C2-C5-O6 -70°; C7-C9-C10-N11 65°; C9-C10-N11-H29 -62°; C9-C12-C13-O14 -52°; C12-C13-O14-H34 -52°; hydrogen bond O14-H···O6 2.27 Å   1.1
4          C1-C2-C5-O6 -70°; C7-C9-C10-N11 172°; C9-C10-N11-H29 73°; C9-C12-C13-O14 -52°; C12-C13-O14-H34 -49°; hydrogen bond O14-H···O6 2.21 Å   1.2
5          C1-C2-C5-O6 49°; C7-C9-C10-N11 173°; C9-C10-N11-H29 62°; C9-C12-C13-O14 -52°; C12-C13-O14-H34 -50°; hydrogen bond O14-H···O6 2.24 Å    2.1